## Bonds broken and formed (computed, gas phase, 298.15 K, bond dissociation enthalpies in kcal/mol, from a machine-learned potential, ±0.5 kcal/mol)

CCC1CCCCC1S + N → NC1CCCCC1S + CC
Broken: C-C in CCC1CCCCC1S 86.6, N-H in N 107.2
Formed: C-N in NC1CCCCC1S 87.4, C-H in CC 101.0
ΔH = 193.8 - 188.4 = 5.4 kcal/mol

FC1CCCCC1Br + ClCl → Cl + FC1CCCC(Cl)C1Br
Broken: H-C in FC1CCCCC1Br 96.3, Cl-Cl in ClCl 57.8
Formed: H-Cl in Cl 103.0, C-Cl in FC1CCCC(Cl)C1Br 80.3
ΔH = 154.1 - 183.3 = -29.2 kcal/mol